**Conformers of C[C@](CO)(OCN)[C@@]1(S(=O)(=O)Nc2cn[nH]c2)CCOCCN1 (calculated, isolated molecules, atoms numbered as in the SMILES, hydrogens last, ±0.004 eV)**

conformer	shape	energy above the lowest (eV)
1	C1-C2-C3-O4 -158°; C2-C3-O4-H29 -97°; C1-C2-O5-C6 69°; C2-O5-C6-N7 -144°; O5-C6-N7-H32 61°; hydrogen bond O4-H···O10 1.91 Å; hydrogen bond N12-H···O4 2.10 Å	0.000
2	C1-C2-C3-O4 57°; C2-C3-O4-H29 43°; C1-C2-O5-C6 34°; C2-O5-C6-N7 166°; O5-C6-N7-H32 -145°; hydrogen bond O4-H···N23 1.98 Å	0.312
3	C1-C2-C3-O4 170°; C2-C3-O4-H29 32°; C1-C2-O5-C6 85°; C2-O5-C6-N7 -179°; O5-C6-N7-H32 60°; hydrogen bond O4-H···O11 1.75 Å	0.398